# Calculated electron affinities of radicals (gas phase, 298.15 K, ±0.02 eV)

{"radical": "[CH2]C(=O)Oc1ncc(N(C)C)cn1", "anion": "[CH2-]C(=O)Oc1ncc(N(C)C)cn1", "electron_affinity_ev": 2.070}
{"radical": "[CH2]C(=O)Oc1ncc(Cc2ccccc2)cn1", "anion": "[CH2-]C(=O)Oc1ncc(Cc2ccccc2)cn1", "electron_affinity_ev": 2.221}
{"radical": "[CH2]C(=O)c1ncc(C(C)=O)cn1", "anion": "[CH2-]C(=O)c1ncc(C(C)=O)cn1", "electron_affinity_ev": 2.270}
{"radical": "[CH2]C(=O)Oc1ncc(F)cn1", "anion": "[CH2-]C(=O)Oc1ncc(F)cn1", "electron_affinity_ev": 2.308}
{"radical": "[CH2]C(=O)Oc1ncc(CO)cn1", "anion": "[CH2-]C(=O)Oc1ncc(CO)cn1", "electron_affinity_ev": 2.334}
{"radical": "[CH2]C(=O)Oc1ncc(S)cn1", "anion": "[CH2-]C(=O)Oc1ncc(S)cn1", "electron_affinity_ev": 2.406}
{"radical": "[CH2]C(=O)c1cnc(C)nc1", "anion": "[CH2-]C(=O)c1cnc(C)nc1", "electron_affinity_ev": 2.413}
{"radical": "[CH2]C(=O)c1cnc(C(C)C)nc1", "anion": "[CH2-]C(=O)c1cnc(C(C)C)nc1", "electron_affinity_ev": 2.432}
{"radical": "CC(=O)Oc1ncc(C[O])cn1", "anion": "CC(=O)Oc1ncc(C[O-])cn1", "electron_affinity_ev": 2.705}
{"radical": "[CH2]C(=O)c1cnc(C(N)=O)nc1", "anion": "[CH2-]C(=O)c1cnc(C(N)=O)nc1", "electron_affinity_ev": 2.720}
{"radical": "[CH2]C(=O)c1cnc(C(C)=O)nc1", "anion": "[CH2-]C(=O)c1cnc(C(C)=O)nc1", "electron_affinity_ev": 2.724}
{"radical": "[CH2]C(=O)c1cnc(C=O)nc1", "anion": "[CH2-]C(=O)c1cnc(C=O)nc1", "electron_affinity_ev": 2.790}
{"radical": "[CH2]S(=O)(=O)c1cnc(OC(C)=O)nc1", "anion": "[CH2-]S(=O)(=O)c1cnc(OC(C)=O)nc1", "electron_affinity_ev": 2.856}
{"radical": "[CH2]C(=O)c1cnc(C#N)nc1", "anion": "[CH2-]C(=O)c1cnc(C#N)nc1", "electron_affinity_ev": 2.946}
{"radical": "CC(=O)Oc1ncc([S])cn1", "anion": "CC(=O)Oc1ncc([S-])cn1", "electron_affinity_ev": 3.044}
{"radical": "CC(=O)c1cnc(C([NH])=O)nc1", "anion": "CC(=O)c1cnc(C([NH-])=O)nc1", "electron_affinity_ev": 3.121}